Relaxed molecules, computed positions (Å). Atoms in the order of the SMILES, hydrogens last

# C#C[C@@H](C=C)N/C=C\B(O)O

atom x y z
C1 2.822 -0.390 -1.115
C2 1.721 -0.841 -0.923
C3 0.357 -1.339 -0.683
C4 0.314 -2.523 0.248
C5 1.372 -3.091 0.818
N6 -0.529 -0.305 -0.174
C7 -0.975 0.674 -1.020
C8 -1.414 1.904 -0.665
B9 -1.394 2.461 0.766
O10 -1.822 3.719 1.108
O11 -0.916 1.684 1.796
H12 3.790 0.010 -1.286
H13 -0.055 -1.654 -1.646
H14 -0.686 -2.891 0.441
H15 2.372 -2.722 0.637
H16 1.255 -3.938 1.477
H17 -0.350 -0.006 0.775
H18 -0.991 0.366 -2.060
H19 -1.792 2.509 -1.481
H20 -2.137 4.220 0.356
H21 -0.938 2.156 2.630

C3 [C@@H]: H13, C4, N6 clockwise seen from C2
C7=C8 Z: N6 and B9 on the same side

# O/C=C/C=N\C(F)(F)F

atom x y z
O1 -0.066 0.275 3.066
C2 0.607 0.184 1.910
C3 0.073 0.064 0.684
C4 0.970 -0.020 -0.446
N5 0.712 -0.139 -1.696
C6 -0.642 -0.203 -2.093
F7 -1.339 0.896 -1.750
F8 -0.722 -0.318 -3.411
F9 -1.292 -1.254 -1.564
H10 -1.012 0.245 2.893
H11 1.677 0.217 2.068
H12 -0.998 0.030 0.545
H13 2.029 0.024 -0.202

C2=C3 E: O1 and C4 on opposite sides
C4=N5 Z: C3 and C6 on the same side

# c1cc([C@H]2CC[C@H]2c2ccncc2)ccn1

atom x y z
C1 -0.358 1.534 -3.170
C2 0.615 1.383 -2.192
C3 0.239 1.267 -0.855
C4 1.275 1.030 0.195
C5 1.078 1.460 1.663
C6 1.857 0.198 2.087
C7 1.526 -0.439 0.720
C8 0.299 -1.299 0.662
C9 -0.002 -1.978 -0.519
C10 -1.168 -2.725 -0.606
N11 -2.049 -2.846 0.393
C12 -1.755 -2.202 1.522
C13 -0.612 -1.428 1.705
C14 -1.126 1.319 -0.581
C15 -2.025 1.477 -1.630
N16 -1.668 1.581 -2.912
H17 -0.075 1.622 -4.211
H18 1.661 1.356 -2.471
H19 2.233 1.411 -0.162
H20 1.470 2.432 1.951
H21 0.033 1.396 1.961
H22 1.541 -0.328 2.984
H23 2.925 0.401 2.160
H24 2.343 -0.952 0.216
H25 0.661 -1.915 -1.372
H26 -1.411 -3.249 -1.521
H27 -2.470 -2.308 2.329
H28 -0.454 -0.940 2.655
H29 -1.500 1.229 0.429
H30 -3.088 1.514 -1.429

# C(=C/C1CC1)/C=C/C1CCC1

atom x y z
C1 0.540 1.656 -0.314
C2 1.152 2.382 0.639
C3 1.466 1.953 2.009
C4 1.392 2.978 3.118
C5 2.726 2.482 2.655
C6 0.057 0.295 -0.174
C7 -0.541 -0.380 -1.169
C8 -1.054 -1.767 -1.065
C9 -2.521 -2.054 -1.478
C10 -2.050 -3.400 -2.069
C11 -0.626 -2.809 -2.134
H12 0.383 2.118 -1.281
H13 1.455 3.395 0.390
H14 1.187 0.947 2.282
H15 1.031 2.647 4.080
H16 1.101 3.979 2.839
H17 3.275 1.813 3.300
H18 3.334 3.149 2.063
H19 0.183 -0.201 0.781
H20 -0.670 0.112 -2.131
H21 -0.867 -2.166 -0.066
H22 -2.834 -1.368 -2.265
H23 -3.274 -2.062 -0.693
H24 -2.505 -3.737 -2.996
H25 -2.112 -4.198 -1.331
H26 -0.447 -2.317 -3.091
H27 0.219 -3.452 -1.899

C1=C2 Z: C6 and C3 on the same side
C6=C7 E: C1 and C8 on opposite sides